Geometry (computed, gas phase, Å, at the energy minimum):

18
C3H9N3O2S
N 1.57 1.07 -1.82
N -1.46 0.88 1.20
H 1.53 -2.41 0.68
H -1.36 1.35 2.10
H 2.09 0.32 -1.37
H -2.87 -0.38 1.16
C 0.69 -1.72 0.65
O -2.00 -0.40 1.56
H -1.28 -0.32 -0.88
H 0.27 1.68 0.51
C -0.14 0.68 0.65
H -0.04 0.32 -2.67
C -0.24 -0.06 -0.71
H -0.23 -2.20 1.00
H 1.72 1.92 -1.29
N 0.18 0.77 -1.79
O 0.55 -1.25 -0.66
S 1.04 -0.26 1.67

Structure: NN[C@H]1OCS[C@@H]1NO

27
C6H12N4O3S2
H 0.75 1.76 1.56
S -0.07 1.95 -0.64
H -2.03 0.75 1.84
C -0.94 3.01 1.62
C -1.00 0.47 1.61
C -1.03 -0.64 0.58
H 0.48 -0.24 -2.33
N -2.00 -1.70 1.03
H -0.55 0.10 2.53
H 2.30 1.53 -0.96
H -1.44 -0.29 -0.37
H 2.40 -0.03 -3.83
H -0.72 -2.64 -0.96
C -0.26 1.73 1.15
N 0.16 -2.13 -0.93
S 1.77 -0.36 0.29
H -0.36 3.93 1.43
C 0.28 -1.39 0.32
C 1.41 0.91 -0.98
H 2.52 -1.06 -2.56
H 0.47 -2.02 1.19
N 1.22 0.46 -2.32
H 0.91 -2.81 -1.00
N 2.44 -0.09 -2.82
O -1.99 -2.02 2.21
O -2.01 3.04 2.16
O -2.71 -2.21 0.17

Structure: NN[C@H]1S[C@@H](C=O)C[C@H]([N+](=O)[O-])[C@@H](N)S1

46
C14H25FN4OS
C -0.68 -2.18 1.07
H -0.57 5.41 0.82
H -2.52 -1.63 2.14
H 0.11 -3.11 -2.22
H -3.82 -3.29 0.51
H 0.80 3.79 1.83
H 1.21 -0.10 -1.95
O 1.74 1.71 2.54
H -2.29 -3.23 -1.35
C 0.52 2.97 -1.37
C -1.89 -3.70 -0.45
C -2.19 -1.96 1.15
H 0.71 -0.54 3.04
C -0.49 -3.13 -0.15
H -0.44 2.61 -1.73
C 1.53 -1.91 -1.17
H 2.23 -2.73 -1.34
F -0.73 -1.38 -1.72
H 0.21 -3.93 0.12
N 1.80 -0.90 -2.16
H -1.53 4.14 0.09
C 0.16 -0.91 0.97
H 1.92 2.28 -0.05
C 0.37 4.40 -0.86
C -0.52 4.42 0.38
N 3.18 -0.53 -2.08
C 0.13 2.15 0.86
H 3.41 -0.06 -2.94
H -2.61 -4.03 1.56
H -0.36 -2.72 1.96
C 0.16 -0.06 2.23
H 1.36 4.80 -0.61
H -0.05 5.04 -1.64
H -0.87 0.10 2.55
C 0.77 1.29 1.95
N -0.07 3.48 1.41
H -0.85 1.76 0.59
S 1.87 -1.38 0.56
H 1.22 2.92 -2.21
C 0.11 -2.44 -1.36
H 3.32 0.12 -1.31
H -1.87 -4.78 -0.63
C -2.76 -3.31 0.75
H -0.21 -0.30 0.14
H -2.49 -1.20 0.42
N 0.97 2.05 -0.33

Structure: NN[C@H]1S[C@H](CC(=O)C2NCCCN2)[C@H]2CCC[C@H]2[C@H]1F

46
C14H25FN4OS
H -0.14 2.28 3.01
H 1.57 -0.89 -0.27
C 3.58 1.65 0.83
H -6.20 -1.32 -1.13
S 2.55 0.84 -1.64
N 4.56 -0.34 -0.14
N -3.09 -0.16 -0.30
H 2.67 -0.01 1.77
C -4.38 -2.15 -1.94
C 3.95 0.93 -0.46
H -4.53 -1.63 -2.89
H 4.44 -0.92 -2.05
H 0.89 2.01 0.37
H 5.96 -0.68 -1.49
H 2.09 2.79 2.72
H -2.46 -0.28 -2.26
C -4.52 -0.06 -0.58
H 2.54 1.39 3.68
H -0.94 0.72 1.39
H -4.64 0.57 -1.46
H 0.19 -0.52 1.92
C -0.01 0.04 -1.37
C 0.45 1.37 2.97
H 0.25 0.82 3.89
H 4.69 1.53 -0.99
H 0.21 -0.21 -2.42
C 1.27 0.12 -0.55
C 0.08 0.55 1.72
F 3.28 2.97 0.52
H 3.90 -0.95 0.33
H -5.12 -2.02 0.08
C 2.39 1.02 1.54
H -4.74 -3.17 -2.07
O -0.64 -1.95 -0.18
N 5.06 -1.07 -1.26
C 1.95 1.72 2.83
C 1.12 0.98 0.69
C -2.41 -0.90 -1.36
H -5.00 0.44 0.26
H -0.53 0.99 -1.39
H -2.72 -2.85 -0.93
H -2.96 -0.67 0.57
C -0.96 -1.03 -0.90
N -2.94 -2.21 -1.69
H 4.46 1.66 1.47
C -5.15 -1.43 -0.84

Structure: NN[C@H]1S[C@H](CC(=O)C2NCCCN2)[C@H]2CCC[C@@H]2[C@@H]1F

37
C11H15N5O5S
H 5.02 -1.64 1.36
O 7.47 -1.10 0.12
C -2.57 0.20 0.63
N -0.80 0.16 -1.90
C -0.28 -0.63 1.20
H -3.48 2.12 0.96
C -1.20 0.59 1.16
N 1.03 -0.30 0.68
H -3.30 -1.47 -0.53
H -3.14 -0.27 1.43
C -4.71 1.05 -0.39
O -5.46 0.90 1.69
N 6.82 -0.38 -0.63
H -4.87 0.96 -1.46
C 4.66 -0.97 0.60
O 7.28 0.27 -1.56
H -0.76 1.34 0.50
O 2.18 -1.74 2.03
C 2.14 -0.94 1.11
H -2.27 -1.12 -2.44
C 3.38 -0.58 0.39
O 3.30 0.28 -0.68
H -2.79 1.91 -0.66
N -2.12 -0.36 -1.78
S -1.11 -1.98 0.25
N -5.74 0.78 0.31
C -2.39 -0.88 -0.45
C 4.55 0.44 -1.16
C -3.36 1.42 0.13
H 4.69 1.09 -2.00
H -0.80 0.78 -2.70
H 1.06 0.24 -0.17
H -0.13 -1.02 2.20
H -1.28 1.03 2.16
H -0.15 -0.60 -2.09
C 5.41 -0.30 -0.41
H -6.31 0.70 2.08

Structure: NN[C@H]1S[C@@H](NC(=O)c2cc([N+](=O)[O-])co2)C[C@H]1C/C=N\O